**Conformers, computed (gas phase, atoms numbered as in the SMILES, hydrogens last, ±0.4 kJ/mol)**

C[C@@H]1CC[C@H]1c1ccc(C(F)(F)F)cc1:

conformer: shape | energy above the lowest (kJ/mol)
1: C4-C5-C6-C7 -129°; C8-C9-C10-F11 30° | 0.00
2: C4-C5-C6-C7 28°; C8-C9-C10-F11 -31° | 8.79

C[C@@H]1CC[C@@H]1c1ccc(F)cc1:

conformer: shape; energy above the lowest (kJ/mol)
1: C4-C5-C6-C7 -165°; 0.00
2: C4-C5-C6-C7 -20°; 1.51

C[C@@H]1CC[C@H]1c1ccc(F)cc1:

1: C4-C5-C6-C7 51°; 0.00
2: C4-C5-C6-C7 -154°; 9.28

C[C@@H]1CC[C@@H]1c1ccco1:

1: C4-C5-C6-C7 -5°; 0.00
2: C4-C5-C6-C7 145°; 1.03

C[C@@H]1CC[C@H]1c1ccco1:

1: C4-C5-C6-C7 2°; 0.00
2: C4-C5-C6-C7 51°; 2.79

CC[C@@H]1CC[C@@H]1C:

1: C1-C2-C3-C4 -76°; 0.00
2: C1-C2-C3-C4 -178°; 3.03
3: C1-C2-C3-C4 39°; 10.14
4: C1-C2-C3-C4 39°; 11.56